Computed positions (Å) and forces (eV/Å, ±0.009), one bond to hydrogen stretched or pressed. Atoms in the order of the SMILES, hydrogens last

molecule,bond,relaxed length (Å),length (Å),"force on H, away from its neighbour (eV/Å)",energy above the relaxed shape (eV)
CC(C)C[C@H](O)c1ccc(Cl)cc1,C3–H19,1.091,1.004,3.659,0.145
C=C(CCl)CO/C=C\OC(F)(F)F,C8–H21,1.077,0.992,3.998,0.159
CC(C)(C)C(=O)C(=O)CC#N,C4–H20,1.091,1.418,-4.448,0.984
COC(=O)c1cc([C@H]2CO2)no1,C1–H14,1.082,1.407,-4.715,1.031
CC(=O)CC1CC1,C4–H12,1.095,0.964,6.221,0.358
Nc1ccc([C@H]2C=C2C(F)F)cc1,C12–H21,1.083,0.952,6.699,0.385

**CC(C)C[C@H](O)c1ccc(Cl)cc1**

C1: at (0.017, 3.152, -0.227); force (-0.010, -0.016, 0.013)
C2: at (1.106, 2.174, 0.196); force (0.010, -0.085, -0.057)
C3: at (2.420, 2.508, -0.501); force (-1.008, -3.211, -0.716)
C4: at (0.726, 0.727, -0.108); force (-0.049, 0.004, 0.014)
C5: at (-0.512, 0.223, 0.620); force (0.024, -0.001, -0.023)
O6: at (-0.261, 0.381, 2.012); force (0.023, 0.010, -0.011)
C7: at (-0.801, -1.213, 0.259); force (-0.001, 0.000, 0.005)
C8: at (-1.785, -1.525, -0.674); force (0.012, -0.012, -0.003)
C9: at (-2.026, -2.842, -1.049); force (-0.010, -0.024, -0.016)
C10: at (-1.271, -3.854, -0.473); force (0.002, 0.008, 0.015)
Cl11: at (-1.564, -5.500, -0.925); force (-0.004, 0.005, -0.002)
C12: at (-0.288, -3.570, 0.467); force (-0.007, 0.029, -0.012)
C13: at (-0.056, -2.248, 0.826); force (-0.017, -0.021, -0.014)
H14: at (0.328, 4.179, -0.037); force (0.006, 0.022, -0.003)
H15: at (-0.914, 2.987, 0.314); force (0.007, 0.001, -0.001)
H16: at (-0.188, 3.058, -1.296); force (-0.002, 0.000, -0.003)
H17: at (1.251, 2.260, 1.274); force (0.004, 0.010, 0.019)
H18: at (2.311, 2.421, -1.584); force (-0.016, -0.070, -0.008)
H19: at (2.710, 3.447, -0.297); force (1.039, 3.425, 0.763)
H20: at (3.214, 1.832, -0.188); force (-0.005, -0.075, -0.019)
H21: at (1.556, 0.068, 0.160); force (0.011, 0.000, -0.002)
H22: at (0.559, 0.612, -1.183); force (0.004, -0.001, 0.013)
H23: at (-1.378, 0.828, 0.329); force (-0.002, 0.002, -0.002)
H24: at (-1.008, 0.017, 2.492); force (-0.025, -0.009, 0.018)
H25: at (-2.374, -0.732, -1.117); force (-0.007, 0.011, 0.001)
H26: at (-2.790, -3.086, -1.772); force (0.010, 0.006, 0.010)
H27: at (0.285, -4.374, 0.903); force (0.005, -0.008, 0.009)
H28: at (0.704, -2.014, 1.558); force (0.007, 0.000, 0.009)

**C=C(CCl)CO/C=C\OC(F)(F)F**

C1: at (2.886, -0.574, 0.088); force (-0.014, 0.001, 0.010)
C2: at (1.854, 0.067, 0.636); force (0.026, 0.014, -0.017)
C3: at (1.505, 1.466, 0.245); force (0.003, -0.001, -0.009)
Cl4: at (1.713, 2.584, 1.633); force (0.004, 0.005, 0.010)
C5: at (0.969, -0.580, 1.658); force (-0.008, -0.021, -0.013)
O6: at (-0.405, -0.507, 1.274); force (-0.011, -0.004, -0.025)
C7: at (-0.708, -1.259, 0.190); force (0.061, 0.022, 0.094)
C8: at (-1.726, -0.971, -0.612); force (1.041, 2.275, 2.933)
O9: at (-2.513, 0.143, -0.355); force (0.024, 0.031, 0.058)
C10: at (-3.088, 0.695, -1.436); force (0.021, 0.004, 0.009)
F11: at (-3.897, -0.157, -2.072); force (-0.003, -0.018, -0.016)
F12: at (-3.798, 1.731, -1.039); force (-0.014, 0.007, -0.007)
F13: at (-2.187, 1.111, -2.330); force (-0.004, 0.006, -0.003)
H14: at (3.533, -0.090, -0.631); force (-0.005, -0.002, 0.003)
H15: at (3.112, -1.598, 0.353); force (0.002, 0.002, -0.001)
H16: at (0.463, 1.545, -0.049); force (-0.009, 0.002, 0.000)
H17: at (2.147, 1.827, -0.552); force (0.002, -0.003, -0.003)
H18: at (1.262, -1.622, 1.811); force (0.003, -0.007, 0.005)
H19: at (1.020, -0.051, 2.606); force (0.005, 0.005, 0.012)
H20: at (-0.119, -2.151, 0.011); force (-0.018, 0.027, 0.003)
H21: at (-1.998, -1.559, -1.363); force (-1.108, -2.345, -3.043)

**CC(C)(C)C(=O)C(=O)CC#N**

C1: at (1.321, 1.502, -1.401); force (-0.008, -0.002, -0.026)
C2: at (0.204, 0.975, -0.507); force (0.321, -0.033, 0.127)
C3: at (-1.130, 1.020, -1.264); force (-0.053, 0.081, 0.068)
C4: at (0.119, 1.822, 0.768); force (3.031, -0.251, 1.761)
C5: at (0.522, -0.462, -0.136); force (0.031, -0.017, 0.014)
O6: at (1.512, -1.051, -0.511); force (-0.024, 0.012, -0.001)
C7: at (-0.444, -1.260, 0.768); force (0.036, -0.041, 0.002)
O8: at (-1.463, -0.800, 1.212); force (-0.028, 0.036, 0.008)
C9: at (0.020, -2.685, 1.039); force (0.004, 0.039, 0.010)
C10: at (-0.906, -3.407, 1.901); force (0.011, 0.002, -0.019)
N11: at (-1.631, -3.993, 2.582); force (-0.017, -0.009, 0.017)
H12: at (2.282, 1.473, -0.891); force (-0.017, -0.005, 0.007)
H13: at (1.408, 0.912, -2.313); force (-0.007, 0.005, 0.003)
H14: at (1.101, 2.533, -1.673); force (0.003, 0.003, -0.001)
H15: at (-1.959, 0.695, -0.641); force (0.001, -0.008, -0.008)
H16: at (-1.317, 2.047, -1.578); force (-0.009, -0.001, -0.015)
H17: at (-1.093, 0.399, -2.160); force (0.025, 0.007, 0.028)
H18: at (-0.699, 1.504, 1.410); force (0.245, -0.046, 0.176)
H19: at (-0.047, 2.861, 0.486); force (0.271, 0.036, 0.137)
H20: at (1.332, 1.760, 1.499); force (-3.817, 0.203, -2.274)
H21: at (0.138, -3.206, 0.089); force (-0.001, -0.010, -0.014)
H22: at (1.012, -2.657, 1.488); force (0.002, 0.002, 0.002)

**COC(=O)c1cc([C@H]2CO2)no1**

C1: at (-3.318, -2.537, 0.538); force (0.172, -3.889, -0.196)
O2: at (-1.951, -2.149, 0.342); force (-0.157, -0.312, 0.005)
C3: at (-1.747, -0.836, 0.385); force (-0.025, 0.075, 0.007)
O4: at (-2.598, -0.004, 0.575); force (-0.010, -0.011, 0.000)
C5: at (-0.330, -0.481, 0.167); force (0.020, 0.008, -0.002)
C6: at (0.261, 0.738, 0.147); force (-0.014, -0.026, -0.006)
C7: at (1.622, 0.427, -0.109); force (0.004, 0.049, 0.001)
C8: at (2.759, 1.351, -0.260); force (0.014, 0.005, 0.003)
C9: at (2.591, 2.622, -0.968); force (-0.006, -0.005, 0.007)
O10: at (2.642, 2.581, 0.458); force (-0.006, -0.002, 0.000)
N11: at (1.814, -0.865, -0.220); force (-0.011, -0.026, 0.001)
O12: at (0.572, -1.453, -0.051); force (-0.006, -0.021, -0.001)
H13: at (-3.668, -2.196, 1.509); force (0.033, -0.285, 0.028)
H14: at (-3.322, -3.942, 0.467); force (-0.007, 4.709, 0.239)
H15: at (-3.942, -2.108, -0.240); force (0.000, -0.269, -0.083)
H16: at (-0.197, 1.696, 0.306); force (-0.002, -0.002, 0.003)
H17: at (3.737, 0.889, -0.233); force (-0.002, -0.006, 0.001)
H18: at (1.622, 2.866, -1.384); force (-0.007, 0.002, -0.003)
H19: at (3.449, 3.075, -1.446); force (0.011, 0.003, -0.005)

**CC(=O)CC1CC1**

C1: at (-1.493, 2.322, -0.131); force (0.012, -0.002, -0.003)
C2: at (-1.159, 0.884, -0.437); force (-0.003, -0.067, -0.120)
O3: at (-1.993, 0.107, -0.845); force (-0.041, 0.011, -0.001)
C4: at (0.284, 0.471, -0.220); force (-1.574, -1.559, -5.438)
C5: at (0.527, -0.995, -0.415); force (-0.039, -0.038, -0.160)
C6: at (1.744, -1.620, 0.202); force (0.000, 0.014, 0.010)
C7: at (0.375, -1.917, 0.755); force (0.001, -0.005, 0.010)
H8: at (-1.290, 2.535, 0.919); force (0.003, 0.005, 0.016)
H9: at (-0.861, 2.987, -0.722); force (0.000, -0.006, 0.007)
H10: at (-2.538, 2.515, -0.350); force (-0.003, -0.001, 0.001)
H11: at (0.899, 1.074, -0.898); force (-0.051, -0.053, -0.102)
H12: at (0.544, 0.741, 0.668); force (1.682, 1.717, 5.738)
H13: at (0.211, -1.385, -1.372); force (0.008, -0.016, 0.029)
H14: at (2.248, -2.400, -0.347); force (0.003, 0.006, 0.012)
H15: at (2.395, -0.983, 0.785); force (-0.005, -0.010, 0.000)
H16: at (0.111, -1.474, 1.705); force (0.010, -0.016, -0.003)
H17: at (-0.042, -2.897, 0.581); force (-0.003, 0.023, 0.004)

**Nc1ccc([C@H]2C=C2C(F)F)cc1**

N1: at (-0.244, 1.219, -3.786); force (0.005, -0.019, 0.010)
C2: at (-0.189, 0.623, -2.523); force (-0.040, -0.025, -0.025)
C3: at (0.695, 1.094, -1.550); force (0.005, 0.012, -0.010)
C4: at (0.790, 0.464, -0.317); force (0.010, -0.008, 0.022)
C5: at (0.013, -0.654, -0.015); force (0.051, 0.104, -0.048)
C6: at (0.090, -1.341, 1.306); force (-0.006, 0.008, -0.040)
C7: at (1.335, -1.262, 2.155); force (-0.047, 0.019, 0.006)
C8: at (0.328, -0.563, 2.570); force (0.038, -0.023, -0.001)
C9: at (-0.230, 0.460, 3.471); force (0.005, 0.049, -0.007)
F10: at (-1.345, -0.011, 4.086); force (-0.013, -0.021, 0.011)
F11: at (0.663, 0.780, 4.440); force (-0.004, -0.008, -0.008)
C12: at (-0.864, -1.120, -0.992); force (3.677, 5.161, -1.240)
C13: at (-0.967, -0.497, -2.228); force (0.117, 0.131, 0.019)
H14: at (-1.117, 1.080, -4.267); force (0.004, 0.008, 0.001)
H15: at (0.026, 2.189, -3.796); force (0.001, 0.011, -0.001)
H16: at (1.314, 1.956, -1.766); force (-0.005, -0.008, 0.006)
H17: at (1.485, 0.850, 0.419); force (0.010, 0.009, 0.005)
H18: at (-0.521, -2.237, 1.372); force (-0.006, -0.011, 0.015)
H19: at (2.369, -1.535, 2.238); force (0.017, -0.002, 0.002)
H20: at (-0.502, 1.373, 2.941); force (0.007, -0.013, 0.005)
H21: at (-1.405, -1.882, -0.809); force (-3.809, -5.358, 1.290)
H22: at (-1.652, -0.882, -2.973); force (-0.017, -0.016, -0.011)